Relaxed molecules: calculated positions (pm); atoms in the order of the SMILES, hydrogens last

atom,x (pm),y (pm),z (pm)
C1,-163.2,-161.5,-195.6
C2,-228.9,-177.4,-78.2
O3,-145.8,-153.3,26.9
C4,-24.2,-121.6,-26.0
C5,82.3,-90.1,70.2
N6,205.6,-37.6,11.2
C7,125.6,49.8,97.8
C8,61.1,165.8,32.1
C9,-4.7,268.8,111.9
O10,124.3,292.1,54.8
C11,-28.9,-125.1,-161.5
H12,-204.8,-174.4,-293.9
H13,-329.6,-204.7,-52.9
H14,90.5,-159.1,153.4
H15,286.2,-72.9,61.0
H16,163.2,70.1,197.5
H17,28.5,149.4,-69.8
H18,-85.3,326.5,68.5
H19,-5.6,259.4,219.8
H20,53.5,-104.2,-227.3

SMILES: c1coc([C@H]2N[C@H]2[C@H]2CO2)c1

atom,x (pm),y (pm),z (pm)
C1,94.0,-121.1,-355.6
C2,34.1,-22.1,-319.9
C3,-33.4,92.3,-270.3
C4,-30.2,122.7,-138.5
N5,39.9,53.4,-44.2
C6,13.9,65.7,97.7
C7,140.2,45.7,177.4
C8,263.4,46.6,127.3
N9,-90.9,-20.6,151.5
C10,-221.7,12.5,97.7
C11,-62.9,-161.9,132.4
H12,145.5,-207.3,-390.0
H13,-87.3,156.2,-338.3
H14,-82.9,209.7,-101.8
H15,84.0,-31.6,-75.9
H16,-21.1,168.1,113.6
H17,123.8,31.7,283.5
H18,281.6,61.8,21.9
H19,349.1,33.5,191.9
H20,-230.6,-9.0,-9.6
H21,-242.6,118.2,114.0
H22,-297.3,-45.7,150.3
H23,35.3,-186.5,172.6
H24,-137.5,-220.2,186.1
H25,-66.1,-192.1,26.7

SMILES: C#C/C=C\N[C@H](C=C)N(C)C

atom,x (pm),y (pm),z (pm)
N1,-52.5,-513.3,158.0
C2,-62.8,-403.9,121.2
C3,-75.9,-268.4,76.0
C4,-54.5,-162.8,164.7
C5,-67.9,-31.8,121.0
C6,-102.6,-3.2,-11.3
C7,-115.1,134.7,-63.7
C8,-138.2,254.0,25.1
C9,-6.0,239.7,-43.4
C10,116.7,212.0,36.2
C11,212.7,125.3,2.9
C12,212.5,37.7,-118.3
O13,227.8,-99.3,-83.8
C14,-123.9,-110.3,-98.7
C15,-110.8,-241.8,-56.4
H16,-27.5,-183.7,267.2
H17,-50.3,48.4,191.1
H18,-162.9,139.0,-160.6
H19,-207.4,329.2,-9.5
H20,-140.4,236.2,131.7
H21,8.6,303.3,-129.8
H22,128.1,269.0,127.8
H23,298.0,113.5,68.6
H24,122.1,53.4,-177.5
H25,298.2,61.2,-181.4
H26,151.8,-124.5,-30.6
H27,-150.4,-90.2,-201.6
H28,-127.0,-323.4,-125.2

SMILES: N#Cc1ccc([C@H]2C[C@H]2/C=C\CO)cc1